## Calculated enthalpies of isomers (isolated molecules, 298.15 K, from a machine-learned potential, ±0.9 kJ/mol)

### C12H21N2O2PS

isomer: relative enthalpy (kJ/mol)
C[C@H](C[P@](C)c1csnn1)[C@@H]1CCCC[C@@H](O)O1: 0
C[C@H](C[P@@](C)c1csnn1)[C@H]1CCCC[C@@H](O)O1: 4
C[C@H](C[P@](C)c1csnn1)[C@@H]1CCCC[C@H](O)O1: 5
C[C@H](C[P@](C)c1csnn1)[C@H]1CCCC[C@H](O)O1: 7

### C4H6N2O4

NC(=O)[C@H](O)/C=C\[N+](=O)[O-]: 0
NC(=O)[C@H](O)/C=C/[N+](=O)[O-]: 5

### C8H14N2O2

C=C[C@]1(C(N)=O)CCC[C@@H](O)N1: 0
C=C[C@]1(C(N)=O)CCC[C@H](O)N1: 3